**Computed conformers (isolated molecules, atoms numbered as in the SMILES, hydrogens last, ±0.1 kcal/mol)**

**NC/N=C\C=C/C=O**

| conformer | shape | ΔE (kcal/mol) |
| --- | --- | --- |
| 1 | H9-N1-C2-N3 59°; N1-C2-N3-C4 -177°; N3-C4-C5-C6 -179°; C5-C6-C7-O8 -180° | 0.00 |
| 2 | H9-N1-C2-N3 -58°; N1-C2-N3-C4 -180°; N3-C4-C5-C6 180°; C5-C6-C7-O8 0° | 1.32 |
| 3 | H9-N1-C2-N3 170°; N1-C2-N3-C4 74°; N3-C4-C5-C6 173°; C5-C6-C7-O8 -179° | 1.94 |
| 4 | H9-N1-C2-N3 53°; N1-C2-N3-C4 165°; N3-C4-C5-C6 179°; C5-C6-C7-O8 -180° | 2.34 |

**NC/N=C\C=C\C=O**

| conformer | shape | ΔE (kcal/mol) |
| --- | --- | --- |
| 1 | H9-N1-C2-N3 58°; N1-C2-N3-C4 -179°; N3-C4-C5-C6 -179°; C5-C6-C7-O8 -179° | 0.00 |
| 2 | H9-N1-C2-N3 58°; N1-C2-N3-C4 -180°; N3-C4-C5-C6 -180°; C5-C6-C7-O8 0° | 1.61 |
| 3 | H9-N1-C2-N3 -170°; N1-C2-N3-C4 -72°; N3-C4-C5-C6 -177°; C5-C6-C7-O8 -179° | 1.78 |
| 4 | H9-N1-C2-N3 53°; N1-C2-N3-C4 163°; N3-C4-C5-C6 177°; C5-C6-C7-O8 179° | 2.35 |
| 5 | H9-N1-C2-N3 -58°; N1-C2-N3-C4 -74°; N3-C4-C5-C6 -178°; C5-C6-C7-O8 -2° | 3.81 |

**CO[C@@]1([C@@H](O)c2cccc(C(F)F)c2)C[C@@H]2CCCO[C@@H]2N1**

| conformer | shape | ΔE (kcal/mol) |
| --- | --- | --- |
| 1 | C1-O2-C3-C4 72°; O2-C3-C4-O5 49°; C3-C4-O5-H27 -33°; C3-C4-C6-C7 89°; C9-C10-C11-F12 144°; C15 on C16 axial; N22 on C21 equatorial; hydrogen bond O5-H···O2 2.06 Å | 0.00 |
| 2 | C1-O2-C3-C4 179°; O2-C3-C4-O5 59°; C3-C4-O5-H27 -46°; C3-C4-C6-C7 90°; C9-C10-C11-F12 -17°; hydrogen bond O5-H···O2 2.13 Å | 2.78 |
| 3 | C1-O2-C3-C4 176°; O2-C3-C4-O5 -57°; C3-C4-O5-H27 46°; C3-C4-C6-C7 109°; C9-C10-C11-F12 -76°; hydrogen bond O5-H···O2 2.14 Å | 2.83 |
| 4 | C1-O2-C3-C4 -48°; O2-C3-C4-O5 180°; C3-C4-O5-H27 48°; C3-C4-C6-C7 -165°; C9-C10-C11-F12 142°; C15 on C16 axial; N22 on C21 equatorial; hydrogen bond O5-H···N22 2.26 Å | 3.04 |
| 5 | C1-O2-C3-C4 70°; O2-C3-C4-O5 48°; C3-C4-O5-H27 -31°; C3-C4-C6-C7 88°; C9-C10-C11-F12 -15°; hydrogen bond O5-H···O2 2.05 Å | 3.61 |

**CO[C@@]1([C@@H](O)c2cccc(C(F)F)c2)C[C@H]2CCCO[C@@H]2N1**

| conformer | shape | ΔE (kcal/mol) |
| --- | --- | --- |
| 1 | C1-O2-C3-C4 99°; O2-C3-C4-O5 180°; C3-C4-O5-H27 39°; C3-C4-C6-C7 -88°; C9-C10-C11-F12 -14°; C15 on C16 equatorial; N22 on C21 equatorial; hydrogen bond O5-H···N22 2.15 Å | 0.00 |
| 2 | C1-O2-C3-C4 169°; O2-C3-C4-O5 -61°; C3-C4-O5-H27 43°; C3-C4-C6-C7 -79°; C9-C10-C11-F12 33°; C15 on C16 equatorial; N22 on C21 equatorial; hydrogen bond O5-H···O2 2.17 Å | 0.87 |
| 3 | C1-O2-C3-C4 -74°; O2-C3-C4-O5 61°; C3-C4-O5-H27 178°; C3-C4-C6-C7 -97°; C9-C10-C11-F12 3°; C15 on C16 equatorial; N22 on C21 equatorial | 1.05 |
| 4 | C1-O2-C3-C4 169°; O2-C3-C4-O5 -65°; C3-C4-O5-H27 -173°; C3-C4-C6-C7 103°; C9-C10-C11-F12 61°; C15 on C16 equatorial; N22 on C21 equatorial | 2.75 |
| 5 | C1-O2-C3-C4 163°; O2-C3-C4-O5 168°; C3-C4-O5-H27 -71°; C3-C4-C6-C7 78°; C9-C10-C11-F12 24°; C15 on C16 equatorial; N22 on C21 equatorial | 2.89 |